Bond dissociation enthalpy by substituent, calculated (isolated molecules, 298.15 K, machine-learned potential, ±2 kJ/mol)

substituent	molecule	product	bond dissociation enthalpy (kJ/mol)
tert-butyl	CC(C)(C)c1cscc1C=O	CC(C)(C)c1cs[c]c1C=O + [H]	492.9
methylsulfonyl	CS(=O)(=O)c1cscc1C=O	CS(=O)(=O)c1cs[c]c1C=O + [H]	495.6
ethyl	CCc1cscc1C=O	CCc1cs[c]c1C=O + [H]	493.8
hydroxymethyl	O=Cc1cscc1CO	O=Cc1[c]scc1CO + [H]	494.4
dimethylamino	CN(C)c1cscc1C=O	CN(C)c1cs[c]c1C=O + [H]	493.0